Calculated positions (Å) and forces (eV/Å, ±0.009), a distorted molecule. Atoms in the order of the SMILES, hydrogens last

CC(C)C1=CCC[C@H]1c1ccncc1

Energy above the relaxed shape: 0.80 eV

{"atoms": ["C", "C", "C", "C", "C", "C", "C", "C", "C", "C", "C", "N", "C", "C", "H", "H", "H", "H", "H", "H", "H", "H", "H", "H", "H", "H", "H", "H", "H", "H", "H"],
 "positions": [[0.23, -1.81, 2.48], [0.46, -0.68, 1.56], [1.89, -0.12, 1.7], [0.24, -1.08, 0.09], [0.04, -2.3, -0.4], [-0.05, -2.29, -1.93], [-0.24, -0.83, -2.2], [0.35, -0.02, -1.01], [-0.34, 1.29, -0.7], [-1.74, 1.25, -0.29], [-2.28, 2.51, -0.09], [-1.66, 3.64, -0.19], [-0.4, 3.69, -0.56], [0.26, 2.47, -0.87], [0.38, -1.51, 3.5], [-0.75, -2.25, 2.42], [0.94, -2.64, 2.27], [-0.21, 0.12, 1.76], [2.63, -0.84, 1.47], [2.04, 0.22, 2.73], [1.99, 0.76, 1.07], [-0.04, -3.18, 0.17], [0.87, -2.67, -2.31], [-0.86, -2.89, -2.33], [0.27, -0.48, -3.16], [-1.27, -0.55, -2.3], [1.38, 0.2, -1.16], [-2.22, 0.38, -0.18], [-3.31, 2.53, 0.24], [0.09, 4.6, -0.64], [1.32, 2.54, -1.16]],
 "forces": [[0.78, -1.83, 0.45], [0.87, 0.07, -1.94], [-1.14, 0.86, 0.46], [0.28, 0.71, 1.08], [-0.31, 0.76, -1.12], [-0.53, -0.34, 1.47], [1.31, 2.07, -1.49], [-1.07, -1.01, 0.28], [-2.9, -3.44, 0.21], [4.43, 4.24, -1.2], [-1.85, -2.81, 0.65], [0.44, 2.93, 0.1], [-0.45, -3.2, -0.34], [1.94, 3.28, 0.02], [0.14, 0.19, 0.56], [-0.63, -0.03, -0.19], [-0.4, 0.64, 0.18], [-0.6, 0.58, 0.27], [0.68, -0.71, -0.32], [0.03, -0.05, -0.03], [0.21, -0.03, -0.06], [-0.01, -0.81, 0.54], [0.66, -0.26, -0.55], [0.05, -0.08, 0.03], [-0.61, -0.41, 0.85], [-0.56, -0.11, -0.02], [1.03, 0.13, -0.25], [-1.88, -3.02, 0.47], [-0.1, 0.35, -0.07], [0.63, 1.56, -0.09], [-0.44, -0.26, 0.03]]}

Bond to hydrogen, length, relaxed length, force on H away from its neighbour:
C1–H15 1.07 1.09 0.60
C1–H16 1.08 1.09 0.60
C1–H17 1.11 1.08 -0.77
C2–H18 1.06 1.10 0.87
C3–H19 1.06 1.10 1.03
C3–H20 1.09 1.09 -0.04
C3–H21 1.09 1.09 0.03
C5–H22 1.05 1.08 0.97
C6–H23 1.07 1.09 0.86
C6–H24 1.08 1.09 0.00
C7–H25 1.14 1.09 -1.11
C7–H26 1.07 1.09 0.51
C8–H27 1.06 1.09 1.06
C10–H28 1.00 1.08 3.58
C11–H29 1.08 1.09 0.08
C13–H30 1.04 1.08 1.67
C14–H31 1.10 1.09 -0.45